# Calculated geometry and vibrations of CCOc1cccc(SCc2cccc3ncnc(SCS)c23)c1, C18H18N2OS3 (gas phase, Å, at the energy minimum)

Harmonic vibrations (cm^-1): 11, 13, 26, 32, 42, 60, 75, 88, 105, 122, 145, 160, 193, 214, 229, 239, 246, 259, 267, 302, 311, 336, 341, 357, 408, 430, 455, 464, 474, 482, 503, 521, 551, 592, 598, 612, 638, 658, 672, 701, 704, 725, 733, 770, 786, 787, 794, 836, 840, 847, 855, 889, 896, 904, 929, 964, 965, 972, 981, 986, 1002, 1011, 1033, 1088, 1104, 1106, 1123, 1146, 1151, 1177, 1187, 1189, 1199, 1201, 1239, 1249, 1258, 1264, 1291, 1296, 1311, 1315, 1334, 1358, 1370, 1404, 1412, 1431, 1439, 1464, 1472, 1488, 1494, 1508, 1510, 1516, 1532, 1584, 1613, 1621, 1640, 1650, 2711, 3014, 3054, 3058, 3076, 3087, 3136, 3141, 3142, 3161, 3179, 3181, 3188, 3194, 3197, 3208, 3217, 3222
Zero-point energy: 203.1 kcal/mol
Entropy at 298.15 K (vibrations below 60 cm^-1 counted as 60): 665.6 J/(mol K)
Rotational constants (GHz): 0.380, 0.099, 0.088

42
CCOc1cccc(SCc2cccc3ncnc(SCS)c23)c1 C18H18N2OS3
S -0.3539 3.9070 -1.6733
C -1.7137 -1.4253 -1.7064
C 0.5006 -3.4051 4.3909
H 1.5782 -3.5833 4.4388
H 0.0264 -4.5700 6.1231
H 2.1507 -0.3136 -0.5824
C 1.7803 -0.7023 0.3547
H 0.2984 -2.8545 6.4533
C -0.9767 1.6841 0.2915
C 0.1381 5.1937 -2.8344
C -0.8949 1.2179 -2.2679
C 0.5765 -0.3551 2.4197
N -0.7796 0.5131 -4.6131
H -1.2064 -3.3780 5.6905
H 1.7374 4.1146 -4.1397
H -1.3332 2.7026 0.1691
C 1.4946 -2.5315 1.9161
H -1.5257 -1.7654 -3.8220
H -0.5159 5.1610 -3.6992
H -1.7700 -0.7728 0.3424
C -1.1719 0.8221 -0.9195
N -0.2599 2.7539 -4.0150
S 1.8662 5.1856 -3.3494
C 1.0672 0.1344 1.2161
C -0.5043 2.5210 -2.7428
H -2.0291 -2.4304 -1.4651
C -0.4062 1.7298 -4.8868
H -0.1918 1.9672 -5.9210
H 2.5407 -2.6801 0.0558
H 0.0380 0.2878 3.1025
S 0.7846 1.8249 0.7630
H 0.0685 -4.1071 3.6725
H 1.6686 -3.5654 2.1698
C -1.4403 -1.0728 -2.9980
C -1.0298 0.2451 -3.2967
C 1.9905 -2.0246 0.7163
C -1.5740 -0.4757 -0.6793
O 0.2578 -2.0716 3.9630
H -1.5122 1.2480 1.1329
H -0.0208 6.1217 -2.2888
C -0.1357 -3.5607 5.7490
C 0.7825 -1.6903 2.7696